Reaction enthalpies from bond strengths, calculated (gas phase, 298.15 K, bond dissociation enthalpies in kJ/mol, machine-learned potential, ±2 kJ/mol):

CSCC(C)(C)CN + Cl → CSCC(C)(C)Cl + CN
Broken: C-C in CSCC(C)(C)CN 329.9, Cl-H in Cl 431.1
Formed: C-Cl in CSCC(C)(C)Cl 348.6, C-H in CN 387.8
ΔH = 761.0 - 736.4 = 24.6 kJ/mol

C=CC(=C)S(C)=O + S → C=CS + C=CS(C)=O
Broken: C-C in C=CC(=C)S(C)=O 473.2, S-H in S 380.5
Formed: C-S in C=CS 360.7, C-H in C=CS(C)=O 455.0
ΔH = 853.7 - 815.7 = 38.0 kJ/mol